# Computed electron affinities of radicals (isolated molecules, 298.15 K, ±2 kJ/mol)

| radical | anion | electron affinity (kJ/mol) |
| --- | --- | --- |
| C=CCC1=C[C]1C=O | C=CCC1=C[C-]1C=O | 72 |
| C=Cc1cccc(C(=O)CC[NH])c1 | C=Cc1cccc(C(=O)CC[NH-])c1 | 139 |
| [CH2]C(=O)NC1CCN(S(C)(=O)=O)CC1 | [CH2-]C(=O)NC1CCN(S(C)(=O)=O)CC1 | 180 |
| [CH2]C(=O)Nc1cc(S(C)(=O)=O)[nH]n1 | [CH2-]C(=O)Nc1cc(S(C)(=O)=O)[nH]n1 | 207 |
| C=Cc1cccc(C(=O)[CH]CN)c1 | C=Cc1cccc(C(=O)[CH-]CN)c1 | 217 |
| [CH2]S(=O)(=O)N1CCC(NC(C)=O)CC1 | [CH2-]S(=O)(=O)N1CCC(NC(C)=O)CC1 | 225 |
| [CH2]S(=O)(=O)c1cc(NC(C)=O)n[nH]1 | [CH2-]S(=O)(=O)c1cc(NC(C)=O)n[nH]1 | 269 |
| NC(CC([O])C1CCCCC1)Oc1cnc2c(F)cccc2c1 | NC(CC([O-])C1CCCCC1)Oc1cnc2c(F)cccc2c1 | 278 |
| CC(=O)[N]C1CCN(S(C)(=O)=O)CC1 | CC(=O)[N-]C1CCN(S(C)(=O)=O)CC1 | 299 |
| CC(=O)[N]c1cc(S(C)(=O)=O)[nH]n1 | CC(=O)[N-]c1cc(S(C)(=O)=O)[nH]n1 | 300 |
| O=C(O)C1=CC=C(Cc2ccccc2)[N]1 | O=C(O)c1ccc(Cc2ccccc2)[n-]1 | 309 |
| CC(=O)NC1=N[N]C(S(C)(=O)=O)=C1 | CC(=O)Nc1cc(S(C)(=O)=O)[n-]n1 | 354 |
| [O]C(=O)c1ccc(Cc2ccccc2)[nH]1 | O=C([O-])c1ccc(Cc2ccccc2)[nH]1 | 355 |
| O=Cc1ccc2c(c1)[N]C(C(=O)O)=N2 | O=Cc1ccc2nc(C(=O)O)[n-]c2c1 | 420 |
| [O]C(=O)c1nc2ccc(C=O)cc2[nH]1 | O=Cc1ccc2nc(C(=O)[O-])[nH]c2c1 | 425 |